Conformers of CN(C)COC(=O)CC(F)(F)F (computed, isolated molecules, atoms numbered as in the SMILES, hydrogens last, machine-learned potential, ±0.1 kcal/mol)

conformer,shape,ΔE (kcal/mol)
1,C1-N2-C4-O5 65°; N2-C4-O5-C6 -174°; C4-O5-C6-O7 -3°; O5-C6-C8-C9 -67°; C6-C8-C9-F10 -171°,0.00
2,C1-N2-C4-O5 -64°; N2-C4-O5-C6 175°; C4-O5-C6-O7 3°; O5-C6-C8-C9 72°; C6-C8-C9-F10 172°,0.04
3,C1-N2-C4-O5 -65°; N2-C4-O5-C6 -178°; C4-O5-C6-O7 0°; O5-C6-C8-C9 129°; C6-C8-C9-F10 67°,0.59
4,C1-N2-C4-O5 162°; N2-C4-O5-C6 -81°; C4-O5-C6-O7 -9°; O5-C6-C8-C9 -59°; C6-C8-C9-F10 -168°,2.64
5,C1-N2-C4-O5 -168°; N2-C4-O5-C6 179°; C4-O5-C6-O7 -4°; O5-C6-C8-C9 -85°; C6-C8-C9-F10 -179°,3.24